Proton affinities, computed (isolated molecules, 298.15 K, ±0.6 kcal/mol):

O=[N+]([O-])c1ccc(COO)cc1

| ion formed | atom | proton affinity (kcal/mol) |
| --- | --- | --- |
| O=[N+]([O-])c1ccc(C[OH+]O)cc1 | O | 175.7 |
| O=[N+]([O-])c1ccc(CO[OH2+])cc1 | O | 169.7 |

CCOc1nncn1C(C)(C)CNO

| ion formed | atom | proton affinity (kcal/mol) |
| --- | --- | --- |
| CCOc1n[nH+]cn1C(C)(C)CNO | N | 236.1 |
| CCOc1[nH+]ncn1C(C)(C)CNO | N | 235.5 |
| CCOc1nncn1C(C)(C)C[NH2+]O | N | 212.1 |

CN(C)CC(N)(C#N)CC#N

| ion formed | atom | proton affinity (kcal/mol) |
| --- | --- | --- |
| C[NH+](C)CC(N)(C#N)CC#N | N | 222.9 |
| CN(C)CC(N)(C#[NH+])CC#N | N | 190.4 |

CC(C)(C)c1ccc(C(=O)OO)cc1

| ion formed | atom | proton affinity (kcal/mol) |
| --- | --- | --- |
| CC(C)(C)c1ccc(C(=[OH+])OO)cc1 | O | 200.0 |

ONC1(C(F)F)CC(Oc2ccccc2)CN1

| ion formed | atom | proton affinity (kcal/mol) |
| --- | --- | --- |
| ONC1(C(F)F)CC(Oc2ccccc2)C[NH2+]1 | N | 224.2 |
| O[NH2+]C1(C(F)F)CC(Oc2ccccc2)CN1 | N | 220.2 |

CN(C)c1cc(CO)on1

| ion formed | atom | proton affinity (kcal/mol) |
| --- | --- | --- |
| CN(C)c1cc(CO)o[nH+]1 | N | 223.8 |
| C[NH+](C)c1cc(CO)on1 | N | 216.0 |
| CN(C)c1cc(C[OH2+])on1 | O | 185.7 |

Cc1ccc(C(=S)Cc2ccco2)cc1

| ion formed | atom | proton affinity (kcal/mol) |
| --- | --- | --- |
| Cc1ccc(C(=[SH+])Cc2ccco2)cc1 | S | 214.9 |

N#CC1CNCOC1

| ion formed | atom | proton affinity (kcal/mol) |
| --- | --- | --- |
| N#CC1C[NH2+]COC1 | N | 209.9 |
| [NH+]#CC1CNCOC1 | N | 191.5 |

CSc1cccc(NCBr)c1

| ion formed | atom | proton affinity (kcal/mol) |
| --- | --- | --- |
| CSc1cccc([NH2+]CBr)c1 | N | 209.2 |
| C[SH+]c1cccc(NCBr)c1 | S | 204.2 |

CC(=O)NCC(N)CBr

| ion formed | atom | proton affinity (kcal/mol) |
| --- | --- | --- |
| CC(=O)NCC([NH3+])CBr | N | 230.8 |

CS(=O)(=O)c1cnccc1C(F)(F)F

| ion formed | atom | proton affinity (kcal/mol) |
| --- | --- | --- |
| CS(=O)(=O)c1c[nH+]ccc1C(F)(F)F | N | 208.2 |
| CS(=O)(=[OH+])c1cnccc1C(F)(F)F | O | 189.9 |

CC(C)(C)c1cc2ccc(CN)cc2o1

| ion formed | atom | proton affinity (kcal/mol) |
| --- | --- | --- |
| CC(C)(C)c1cc2ccc(C[NH3+])cc2o1 | N | 224.4 |